Calculated enthalpies of homolysis (isolated molecules, 298.15 K, machine-learned potential, ±0.02 eV)

CCCS(=O)(=O)NCCO

{"bond": "C-C", "radicals_formed": "methyl radical ([CH3]) + [CH2]CS(=O)(=O)NCCO", "enthalpy_of_homolysis_ev": 3.886}
{"bond": "C-C", "radicals_formed": "ethyl radical ([CH2]C) + [CH2]S(=O)(=O)NCCO", "enthalpy_of_homolysis_ev": 3.992}
{"bond": "C-S", "radicals_formed": "[CH2]CC + O=[S](=O)NCCO", "enthalpy_of_homolysis_ev": 3.247}
{"bond": "N-S", "radicals_formed": "CCC[S](=O)=O + [NH]CCO", "enthalpy_of_homolysis_ev": 3.216}
{"bond": "C-N", "radicals_formed": "CCCS([NH])(=O)=O + [CH2]CO", "enthalpy_of_homolysis_ev": 3.906}
{"bond": "C-C", "radicals_formed": "[CH2]NS(=O)(=O)CCC + [CH2]O", "enthalpy_of_homolysis_ev": 3.627}
{"bond": "C-O", "radicals_formed": "[CH2]CNS(=O)(=O)CCC + hydroxyl radical ([OH])", "enthalpy_of_homolysis_ev": 4.179}
{"bond": "C-H", "radicals_formed": "[CH2]CCS(=O)(=O)NCCO + hydrogen atom ([H])", "enthalpy_of_homolysis_ev": 4.419}
{"bond": "C-H", "radicals_formed": "C[CH]CS(=O)(=O)NCCO + hydrogen atom ([H])", "enthalpy_of_homolysis_ev": 4.249}
{"bond": "C-H", "radicals_formed": "CC[CH]S(=O)(=O)NCCO + hydrogen atom ([H])", "enthalpy_of_homolysis_ev": 4.364}
{"bond": "N-H", "radicals_formed": "CCCS(=O)(=O)[N]CCO + hydrogen atom ([H])", "enthalpy_of_homolysis_ev": 4.321}
{"bond": "C-H", "radicals_formed": "CCCS(=O)(=O)N[CH]CO + hydrogen atom ([H])", "enthalpy_of_homolysis_ev": 4.134}
{"bond": "C-H", "radicals_formed": "CCCS(=O)(=O)NC[CH]O + hydrogen atom ([H])", "enthalpy_of_homolysis_ev": 4.002}
{"bond": "O-H", "radicals_formed": "CCCS(=O)(=O)NCC[O] + hydrogen atom ([H])", "enthalpy_of_homolysis_ev": 4.583}

CC(=O)C1CC(S(C)(=O)=O)CO1

{"bond": "C-C", "radicals_formed": "methyl radical ([CH3]) + CS(=O)(=O)C1COC([C]=O)C1", "enthalpy_of_homolysis_ev": 3.719}
{"bond": "C-C", "radicals_formed": "acetyl radical (C[C]=O) + CS(=O)(=O)C1C[CH]OC1", "enthalpy_of_homolysis_ev": 3.373}
{"bond": "C-S", "radicals_formed": "CC(=O)C1C[CH]CO1 + C[S](=O)=O", "enthalpy_of_homolysis_ev": 3.035}
{"bond": "C-S", "radicals_formed": "CC(=O)C1CC([S](=O)=O)CO1 + methyl radical ([CH3])", "enthalpy_of_homolysis_ev": 3.136}
{"bond": "C-H", "radicals_formed": "[CH2]C(=O)C1CC(S(C)(=O)=O)CO1 + hydrogen atom ([H])", "enthalpy_of_homolysis_ev": 4.166}
{"bond": "C-H", "radicals_formed": "CC(=O)[C]1CC(S(C)(=O)=O)CO1 + hydrogen atom ([H])", "enthalpy_of_homolysis_ev": 3.507}
{"bond": "C-H", "radicals_formed": "CC(=O)C1[CH]C(S(C)(=O)=O)CO1 + hydrogen atom ([H])", "enthalpy_of_homolysis_ev": 4.220}
{"bond": "C-H", "radicals_formed": "CC(=O)C1C[C](S(C)(=O)=O)CO1 + hydrogen atom ([H])", "enthalpy_of_homolysis_ev": 4.243}
{"bond": "C-H", "radicals_formed": "[CH2]S(=O)(=O)C1COC(C(C)=O)C1 + hydrogen atom ([H])", "enthalpy_of_homolysis_ev": 4.520}
{"bond": "C-H", "radicals_formed": "CC(=O)C1CC(S(C)(=O)=O)[CH]O1 + hydrogen atom ([H])", "enthalpy_of_homolysis_ev": 3.983}

C=CCC(N)(C#N)B(O)O

{"bond": "C-C", "radicals_formed": "vinyl radical ([CH]=C) + [CH2]C(N)(C#N)B(O)O", "enthalpy_of_homolysis_ev": 4.405}
{"bond": "C-C", "radicals_formed": "allyl radical ([CH2]C=C) + N#C[C](N)B(O)O", "enthalpy_of_homolysis_ev": 2.198}
{"bond": "C-N", "radicals_formed": "C=CC[C](C#N)B(O)O + amino radical ([NH2])", "enthalpy_of_homolysis_ev": 3.193}
{"bond": "C-C", "radicals_formed": "C=CC[C](N)B(O)O + [C]#N", "enthalpy_of_homolysis_ev": 4.426}
{"bond": "C-B", "radicals_formed": "C=CC[C](N)C#N + O[B]O", "enthalpy_of_homolysis_ev": 3.833}
{"bond": "B-O", "radicals_formed": "C=CCC(N)([B]O)C#N + hydroxyl radical ([OH])", "enthalpy_of_homolysis_ev": 6.630}
{"bond": "C-H", "radicals_formed": "[CH]=CCC(N)(C#N)B(O)O + hydrogen atom ([H])", "enthalpy_of_homolysis_ev": 4.849}
{"bond": "C-H", "radicals_formed": "C=[C]CC(N)(C#N)B(O)O + hydrogen atom ([H])", "enthalpy_of_homolysis_ev": 4.732}
{"bond": "C-H", "radicals_formed": "C=C[CH]C(N)(C#N)B(O)O + hydrogen atom ([H])", "enthalpy_of_homolysis_ev": 3.757}
{"bond": "N-H", "radicals_formed": "C=CCC([NH])(C#N)B(O)O + hydrogen atom ([H])", "enthalpy_of_homolysis_ev": 4.456}
{"bond": "O-H", "radicals_formed": "C=CCC(N)(C#N)B([O])O + hydrogen atom ([H])", "enthalpy_of_homolysis_ev": 5.173}